One bond to hydrogen stretched or pressed: computed positions (Å) and forces (eV/Å, ±0.009); atoms in the order of the SMILES, hydrogens last

| molecule | bond | relaxed length (Å) | length (Å) | force on H, away from its neighbour (eV/Å) | energy above the relaxed shape (eV) |
| --- | --- | --- | --- | --- | --- |
| CSSCP(C)C | C4–H11 | 1.096 | 1.205 | -2.523 | 0.153 |
| O[C@H]1N[C@H]1[C@@H]1CO1 | N3–H10 | 1.012 | 1.214 | -4.613 | 0.580 |
| C#CC=C=CCC(=C)C | C3–H11 | 1.083 | 0.997 | 3.832 | 0.152 |
| CN(C)NC(=O)Nc1ccc(C#N)cc1 | C1–H17 | 1.087 | 0.957 | 6.416 | 0.367 |
| CC(=O)CN(C)C(=O)O | C4–H13 | 1.089 | 1.002 | 3.747 | 0.150 |
| COc1ccc(C/C=C\c2cccs2)cc1 | C1–H18 | 1.091 | 1.419 | -4.324 | 0.966 |
| NC(=O)/N=C/C=C/c1ccc(N)cc1 | C14–H25 | 1.083 | 0.996 | 3.858 | 0.153 |

**CSSCP(C)C**

18
positions, forces
C 1.382 0.269 -2.840 -0.002 -0.021 0.021
S 1.052 1.915 -2.166 -0.011 0.007 -0.002
S 1.469 1.724 -0.189 -0.005 0.005 0.080
C -0.131 1.268 0.540 0.271 0.311 2.253
P -0.617 -0.482 0.209 0.011 0.049 0.116
C 0.550 -1.313 1.357 0.007 -0.017 -0.054
C -2.138 -0.532 1.239 -0.004 -0.035 -0.029
H 1.279 0.367 -3.920 0.001 0.000 -0.017
H 0.662 -0.451 -2.462 0.009 0.009 0.002
H 2.397 -0.034 -2.599 -0.011 0.006 -0.002
H -0.007 1.465 1.722 -0.271 -0.383 -2.479
H -0.890 1.947 0.154 0.002 0.031 0.084
H 1.566 -1.193 0.985 -0.003 0.001 0.004
H 0.488 -0.900 2.365 -0.012 0.015 0.016
H 0.324 -2.378 1.393 0.001 -0.006 -0.001
H -2.917 0.068 0.770 -0.005 0.004 -0.004
H -2.497 -1.560 1.298 0.004 0.015 0.001
H -1.961 -0.161 2.250 0.018 0.009 0.011

**O[C@H]1N[C@H]1[C@@H]1CO1**

14
positions, forces
O -0.729 0.691 -1.737 -0.008 -0.054 -0.007
C -1.307 0.499 -0.504 -0.147 0.202 0.070
N -1.601 -0.859 -0.075 -3.920 -0.579 2.055
C -0.602 -0.061 0.671 -0.013 0.091 0.147
C 0.797 -0.567 0.610 -0.040 -0.075 0.025
C 1.894 0.289 0.157 -0.020 0.043 -0.033
O 1.367 -0.743 -0.691 0.025 -0.001 -0.017
H 0.009 0.069 -1.799 0.014 -0.003 -0.005
H -2.059 1.255 -0.324 0.039 0.004 -0.008
H -2.657 -0.924 0.520 4.029 0.366 -2.221
H -0.882 0.319 1.647 0.035 0.022 -0.018
H 1.030 -1.380 1.289 -0.003 0.008 -0.003
H 2.899 0.109 0.511 0.008 -0.004 0.008
H 1.664 1.295 -0.172 0.001 -0.019 0.010

**C#CC=C=CCC(=C)C**

19
positions, forces
C 2.766 1.868 2.470 0.004 0.021 0.063
C 2.705 1.474 1.331 -0.062 -0.006 -0.008
C 2.668 1.005 -0.018 -3.155 0.460 1.756
C 1.544 0.738 -0.647 -0.176 -0.016 -0.027
C 0.428 0.452 -1.260 0.032 0.012 0.031
C -0.241 -0.901 -1.206 -0.001 0.021 -0.032
C -1.538 -0.839 -0.440 -0.030 0.002 -0.011
C -2.713 -0.992 -1.054 0.038 -0.001 0.024
C -1.420 -0.586 1.032 -0.001 0.006 0.005
H 2.812 2.215 3.472 0.001 0.000 -0.002
H 3.539 0.884 -0.488 3.349 -0.466 -1.804
H -0.081 1.234 -1.814 0.005 -0.010 0.001
H -0.434 -1.244 -2.224 -0.001 -0.006 0.004
H 0.437 -1.611 -0.732 0.010 -0.011 0.007
H -2.771 -1.179 -2.117 -0.001 0.000 -0.015
H -3.643 -0.938 -0.505 -0.011 0.000 0.005
H -0.892 0.349 1.225 0.004 -0.007 -0.002
H -2.398 -0.539 1.505 -0.003 0.000 0.001
H -0.841 -1.380 1.509 0.001 0.002 0.001

**CN(C)NC(=O)Nc1ccc(C#N)cc1**

27
positions, forces
C -0.621 -0.613 3.372 -1.185 4.780 3.655
N -0.388 0.620 2.626 -0.041 0.099 0.064
C -0.679 1.798 3.431 -0.005 0.004 -0.040
N 0.943 0.684 2.183 0.023 -0.038 0.003
C 1.268 0.236 0.911 0.016 0.010 -0.006
O 2.419 -0.011 0.612 -0.001 0.004 0.003
N 0.183 0.159 0.081 -0.037 0.000 -0.004
C 0.166 -0.167 -1.273 0.029 -0.005 -0.026
C 1.320 -0.436 -2.015 -0.003 0.006 0.008
C 1.208 -0.743 -3.362 -0.004 -0.004 -0.017
C -0.039 -0.787 -3.987 -0.009 -0.005 -0.017
C -0.143 -1.105 -5.380 -0.001 0.016 0.072
N -0.236 -1.362 -6.505 0.003 -0.013 -0.053
C -1.190 -0.519 -3.243 0.040 0.000 -0.008
C -1.085 -0.213 -1.900 -0.027 0.012 0.033
H 0.014 -0.671 4.265 -0.030 0.077 0.056
H -0.436 -1.363 2.807 1.249 -5.015 -3.802
H -1.663 -0.649 3.681 -0.012 0.067 0.062
H -0.049 1.845 4.327 0.001 -0.002 0.007
H -1.722 1.763 3.739 0.005 -0.002 0.001
H -0.509 2.687 2.831 0.001 0.011 0.007
H 1.666 0.468 2.861 -0.007 0.007 0.002
H -0.692 0.381 0.532 0.009 0.002 -0.001
H 2.282 -0.401 -1.534 0.003 -0.003 0.004
H 2.098 -0.947 -3.939 -0.008 -0.002 0.010
H -2.158 -0.551 -3.720 -0.020 -0.003 -0.007
H -1.978 -0.003 -1.325 0.012 -0.003 -0.007

**CC(=O)CN(C)C(=O)O**

18
positions, forces
C 0.579 2.718 0.162 0.010 0.012 0.003
C 0.532 1.234 0.390 0.089 -0.067 0.038
O 0.929 0.709 1.403 -0.001 0.027 -0.008
C -0.069 0.410 -0.743 3.064 -1.454 0.973
N -0.291 -0.965 -0.387 0.024 -0.081 0.016
C 0.843 -1.872 -0.443 -0.026 -0.013 0.033
C -1.365 -1.188 0.411 0.064 -0.036 -0.037
O -2.218 -0.364 0.662 -0.021 0.035 0.005
O -1.416 -2.457 0.877 -0.004 0.029 -0.005
H 1.213 3.189 0.907 -0.009 -0.004 -0.004
H -0.434 3.113 0.245 -0.015 0.009 0.003
H 0.938 2.950 -0.841 0.003 -0.005 -0.001
H -0.934 0.832 -1.020 -3.242 1.568 -1.035
H 0.610 0.451 -1.598 0.047 -0.017 0.024
H 1.574 -1.635 0.330 0.007 -0.001 0.006
H 0.499 -2.891 -0.313 0.008 0.000 -0.003
H 1.310 -1.782 -1.421 0.005 0.005 -0.014
H -2.223 -2.489 1.401 -0.004 -0.009 0.005

**COc1ccc(C/C=C\c2cccs2)cc1**

30
positions, forces
C -2.622 -0.564 -4.017 1.629 2.762 -1.007
O -3.236 -0.170 -2.806 0.300 -0.026 -0.576
C -2.409 0.183 -1.785 0.125 0.008 0.117
C -1.021 0.215 -1.868 -0.014 -0.014 -0.022
C -0.273 0.593 -0.751 -0.026 -0.003 0.023
C -0.881 0.936 0.449 -0.018 0.010 -0.014
C -0.084 1.298 1.686 0.017 0.028 -0.017
C 1.260 1.895 1.405 -0.026 0.023 -0.006
C 2.439 1.257 1.430 0.006 0.015 -0.005
C 2.662 -0.162 1.687 -0.006 -0.028 0.008
C 1.863 -1.258 1.454 0.026 0.026 0.008
C 2.475 -2.482 1.830 -0.019 0.010 -0.008
C 3.730 -2.307 2.339 0.011 0.019 0.009
S 4.173 -0.657 2.361 -0.014 -0.016 -0.015
C -2.279 0.905 0.506 0.028 -0.007 0.019
C -3.037 0.534 -0.589 -0.037 -0.001 -0.025
H -1.980 -1.434 -3.869 0.225 0.264 -0.067
H -1.860 0.494 -4.577 -2.305 -3.259 1.662
H -3.431 -0.822 -4.692 0.100 0.254 -0.117
H -0.510 -0.044 -2.782 -0.016 0.003 0.006
H 0.806 0.618 -0.829 0.006 0.004 -0.004
H 0.038 0.410 2.310 0.001 -0.022 0.015
H -0.667 2.013 2.268 -0.003 -0.002 0.002
H 1.274 2.952 1.163 0.003 -0.026 0.007
H 3.332 1.845 1.252 -0.001 -0.004 0.000
H 0.889 -1.191 0.993 -0.001 -0.011 -0.003
H 2.008 -3.448 1.719 -0.001 -0.007 0.004
H 4.413 -3.058 2.699 0.006 -0.009 0.004
H -2.780 1.176 1.428 0.001 0.001 -0.002
H -4.116 0.511 -0.543 0.003 0.004 0.002

**NC(=O)/N=C/C=C/c1ccc(N)cc1**

25
positions, forces
N 2.109 -3.645 -4.306 0.007 0.037 -0.014
C 1.910 -2.356 -3.951 0.015 -0.006 -0.032
O 2.197 -1.408 -4.655 -0.008 -0.014 0.011
N 1.320 -2.292 -2.648 -0.010 0.005 0.017
C 1.087 -1.096 -2.246 -0.003 -0.012 0.021
C 0.495 -0.836 -0.957 0.015 -0.018 -0.034
C 0.258 0.428 -0.555 -0.013 0.035 0.017
C -0.330 0.855 0.705 -0.027 -0.061 0.052
C -0.742 -0.040 1.701 -0.001 -0.061 0.019
C -1.297 0.411 2.884 0.006 -0.003 -0.012
C -1.464 1.781 3.118 0.000 0.044 -0.011
N -1.967 2.232 4.332 -0.016 0.002 0.008
C -1.058 2.683 2.132 -0.029 -0.078 0.071
C -0.502 2.220 0.950 -1.055 -2.399 2.583
H 2.524 -3.849 -5.194 -0.003 -0.001 0.014
H 1.859 -4.374 -3.668 -0.005 -0.018 0.007
H 1.337 -0.245 -2.883 0.001 0.011 -0.007
H 0.257 -1.695 -0.345 0.001 0.002 -0.001
H 0.530 1.228 -1.237 0.003 -0.008 -0.006
H -0.629 -1.105 1.552 -0.003 0.023 0.002
H -1.605 -0.299 3.641 0.007 0.002 -0.006
H -2.380 3.149 4.309 0.009 -0.016 0.000
H -2.537 1.571 4.830 0.001 0.009 -0.003
H -1.175 3.746 2.297 0.006 -0.013 -0.007
H -0.220 2.877 0.257 1.100 2.538 -2.690